Bonds broken and formed, calculated (gas phase, 298.15 K, bond dissociation enthalpies in kcal/mol, ±0.5 kcal/mol)

C1CC2SC2CCS1 + ClCl (chlorine) → Cl (hydrogen chloride) + ClC1CC2SC2CCS1: ΔH -29.1 kcal/mol
  broken: H-C in C1CC2SC2CCS1 94.1, Cl-Cl in ClCl (chlorine) 57.8
  formed: H-Cl in Cl (hydrogen chloride) 103.0, C-Cl in ClC1CC2SC2CCS1 78.0